# Calculated electron affinities of radicals (isolated molecules, 298.15 K, ±1.8 kJ/mol)

radical	anion	electron affinity (kJ/mol)
O=C(O)[C]1OC1F	O=C(O)[C-]1OC1F	225
[NH]N=CC=O	[NH-]N=CC=O	250
O=[N+]([O-])c1cocc1[S]	O=[N+]([O-])c1cocc1[S-]	264
CN=C([O])COC	CN=C([O-])COC	268
[NH]C(=O)C=N	N=CC([NH-])=O	333
[O]C(=O)C1OC1F	O=C([O-])C1OC1F	390